# Bonds broken and formed (calculated, isolated molecules, 298.15 K, bond dissociation enthalpies in kJ/mol, ±2 kJ/mol)

CC(C)(CCl)[N+](=O)[O-] + CCl (chloromethane) → CC(C)(C)[N+](=O)[O-] + ClCCl (dichloromethane)
Broken: C-C in CC(C)(CCl)[N+](=O)[O-] 339, C-Cl in CCl (chloromethane) 350
Formed: C-C in CC(C)(C)[N+](=O)[O-] 353, C-Cl in ClCCl (dichloromethane) 330
ΔH = 689 - 683 = 6 kJ/mol

CC(C)(CF)C(F)(F)F + CCl (chloromethane) → CCF + CC(C)(Cl)C(F)(F)F
Broken: C-C in CC(C)(CF)C(F)(F)F 374, C-Cl in CCl (chloromethane) 350
Formed: C-C in CCF 388, C-Cl in CC(C)(Cl)C(F)(F)F 342
ΔH = 724 - 730 = -6 kJ/mol

CC(C)(CF)[N+](=O)[O-] + [H][H] (hydrogen) → CC(C)(C)[N+](=O)[O-] + F (hydrogen fluoride)
Broken: C-F in CC(C)(CF)[N+](=O)[O-] 470, H-H in [H][H] (hydrogen) 435
Formed: C-H in CC(C)(C)[N+](=O)[O-] 431, F-H in F (hydrogen fluoride) 570
ΔH = 905 - 1001 = -96 kJ/mol

CC(C)(CN)C(F)(F)F + BrBr (bromine) → CC(C)(CBr)C(F)(F)F + NBr
Broken: C-N in CC(C)(CN)C(F)(F)F 360, Br-Br in BrBr (bromine) 192
Formed: C-Br in CC(C)(CBr)C(F)(F)F 295, N-Br in NBr 218
ΔH = 552 - 513 = 39 kJ/mol